Calculated reaction enthalpies from bond strengths (isolated molecules, 298.15 K, bond dissociation enthalpies in kJ/mol, from a machine-learned potential, ±2 kJ/mol)

CC(=O)NC(C)(C)CCO + ClCl → CC(=O)NC(C)(CCl)CCO + Cl
Broken: C-H in CC(=O)NC(C)(C)CCO 432.6, Cl-Cl in ClCl 242.0
Formed: C-Cl in CC(=O)NC(C)(CCl)CCO 363.8, H-Cl in Cl 431.1
ΔH = 674.6 - 794.9 = -120.3 kJ/mol

O=C(CO)NCC1CC1 + Cl → OCCl + O=CNCC1CC1
Broken: C-C in O=C(CO)NCC1CC1 359.6, Cl-H in Cl 431.1
Formed: C-Cl in OCCl 348.1, C-H in O=CNCC1CC1 393.4
ΔH = 790.7 - 741.5 = 49.2 kJ/mol